# Calculated reaction enthalpies from bond strengths (gas phase, 298.15 K, bond dissociation enthalpies in kJ/mol, ±2 kJ/mol)

O=CCCc1ccco1 + Br -> O=CCC(Br)c1ccco1 + [H][H]; broken C-H in O=CCCc1ccco1 355.8, Br-H in Br 364.7; formed C-Br in O=CCC(Br)c1ccco1 225.7, H-H in [H][H] 435.4; ΔH 720.5 - 661.1 = 59.4 kJ/mol

O=C1OC(F)CC1O + N -> NO + O=C1CCC(F)O1; broken O-C in O=C1OC(F)CC1O 374.1, N-H in N 448.6; formed O-N in NO 265.9, C-H in O=C1CCC(F)O1 401.1; ΔH 822.7 - 667.0 = 155.7 kJ/mol